Computed positions (Å), relaxed molecules. Atoms in the order of the SMILES, hydrogens last

atom,x (Å),y (Å),z (Å)
C1,-2.027,-0.659,3.715
C2,-1.107,0.289,3.478
C3,-0.693,0.584,2.122
C4,0.203,1.516,1.721
C5,0.948,2.421,2.634
O6,0.984,2.315,3.841
C7,0.397,1.802,0.270
O8,0.569,2.957,-0.086
C9,0.376,0.695,-0.726
C10,0.046,1.005,-2.046
C11,0.054,0.019,-3.019
C12,0.412,-1.295,-2.708
C13,0.458,-2.352,-3.774
C14,0.756,-1.594,-1.391
C15,0.733,-0.615,-0.405
H16,-2.475,-1.220,2.906
H17,-2.348,-0.890,4.720
H18,-0.657,0.845,4.284
H19,-1.191,0.008,1.348
H20,1.504,3.217,2.119
H21,-0.215,2.026,-2.290
H22,-0.219,0.267,-4.037
H23,0.286,-3.340,-3.354
H24,-0.290,-2.167,-4.541
H25,1.435,-2.363,-4.259
H26,1.045,-2.604,-1.132
H27,1.015,-0.867,0.607

Bonds of each atom but hydrogen, with their lengths:
C1: C2 1.342, H16 1.082, H17 1.080
C2: C1 1.342, C3 1.448, H18 1.078
C3: C2 1.448, C4 1.354, H19 1.086
C4: C3 1.354, C5 1.486, C7 1.492
C5: C4 1.486, O6 1.212, H20 1.099
O6: C5 1.212
C7: C4 1.492, O8 1.221, C9 1.489
O8: C7 1.221
C9: C7 1.489, C10 1.395, C15 1.395
C10: C9 1.395, C11 1.385, H21 1.082
C11: C10 1.385, C12 1.397, H22 1.083
C12: C11 1.397, C13 1.502, C14 1.394
C13: C12 1.502, H23 1.087, H24 1.087, H25 1.091
C14: C12 1.394, C15 1.390, H26 1.082
C15: C9 1.395, C14 1.390, H27 1.080

Double bonds: C1=C2, C3=C4, C5=O6, C7=O8
Aromatic bonds: C9:C10, C9:C15, C10:C11, C11:C12, C12:C14, C14:C15

SMILES: C=C/C=C(\C=O)C(=O)c1ccc(C)cc1

atom,x (Å),y (Å),z (Å)
C1,-1.065,-1.240,-2.275
C2,-1.000,-1.424,-0.785
C3,-2.269,-1.542,0.006
C4,-1.422,-0.302,0.132
C5,-0.729,-0.048,1.422
C6,0.378,0.675,1.677
N7,1.212,1.401,0.838
C8,2.546,1.624,1.361
C9,1.224,1.093,-0.578
H10,-1.918,-0.614,-2.542
H11,-0.163,-0.759,-2.658
H12,-1.180,-2.195,-2.787
H13,-0.167,-2.011,-0.419
H14,-3.202,-1.469,-0.534
H15,-2.280,-2.212,0.853
H16,-1.821,0.569,-0.377
H17,-1.205,-0.455,2.306
H18,0.670,0.763,2.717
H19,3.020,2.433,0.808
H20,2.488,1.914,2.409
H21,3.181,0.732,1.281
H22,1.840,1.833,-1.087
H23,0.223,1.138,-0.991
H24,1.640,0.097,-0.779

Bonds of each atom but hydrogen, with their lengths:
C1: C2 1.503, H10 1.091, H11 1.092, H12 1.090
C2: C1 1.503, C3 1.500, C4 1.509, H13 1.083
C3: C2 1.500, C4 1.507, H14 1.080, H15 1.080
C4: C2 1.509, C3 1.507, C5 1.486, H16 1.085
C5: C4 1.486, C6 1.347, H17 1.083
C6: C5 1.347, N7 1.388, H18 1.084
N7: C6 1.388, C8 1.450, C9 1.449
C8: N7 1.450, H19 1.089, H20 1.089, H21 1.098
C9: N7 1.449, H22 1.089, H23 1.084, H24 1.098

Double bond: C5=C6

SMILES: C[C@@H]1C[C@H]1/C=C\N(C)C